## Calculated reaction energies (isolated molecules, 298.15 K, ±0.8 kcal/mol)

reaction	reaction enthalpy (kcal/mol)	Gibbs energy of reaction (kcal/mol)
CC(=O)CC(=CC(=O)O)C1CC1 + [H][H] -> CC(=O)CC(CC(=O)O)C1CC1	-25.7	-17.2
CC(=O)CC(=CC(=O)O)C1CC1 + CO -> COC(=O)C=C(CC(C)=O)C1CC1 + O	-5.0	-3.7
CC(=O)CC(=CC(=O)O)C1CC1 + BrBr -> CC(=O)CC(Br)(C1CC1)C(Br)C(=O)O	-18.2	-6.0
CC(=O)CC(=CC(=O)O)C1CC1 -> C=C(CC(C)=O)C1CC1 + O=C=O	-2.8	-14.2
CC(C)c1c(O)cccc1Br + ClCl -> CC(C)c1c(Br)ccc(Cl)c1O + Cl	-30.6	-29.9
CC(C)c1c(O)cccc1Br + Cl -> CC(C)c1c(O)cccc1Cl + Br	1.0	0.9
CC(C)c1c(O)cccc1Br + C -> CC + CCc1c(O)cccc1Br	1.5	0.4
CC(C)c1c(O)cccc1Br + ClCl -> CC(CCl)c1c(O)cccc1Br + Cl	-29.1	-28.3
CP(C)(=O)CC=CCc1ccccc1 + Cl -> CP(C)(=O)CCC(Cl)Cc1ccccc1	-16.4	-5.0
CP(C)(=O)CC=CCc1ccccc1 + ClCl -> CP(C)(=O)CC=CC(Cl)c1ccccc1 + Cl	-28.4	-28.0
CP(C)(=O)CC=CCc1ccccc1 + C -> CC=CCc1ccccc1 + CP(C)(C)=O	3.1	0.5
CP(C)(=O)CC=CCc1ccccc1 + C=CC=C -> CP(C)(=O)CC1CC=CCC1Cc1ccccc1	-38.6	-22.8
Cc1cc(S)[nH]n1 + ClCl -> Cc1n[nH]c(S)c1Cl + Cl	-26.9	-26.5
Cc1cc(S)[nH]n1 + ClCl -> Sc1cc(CCl)n[nH]1 + Cl	-26.4	-25.8
Cc1cc(S)[nH]n1 + O[N+](=O)[O-] -> Cc1n[nH]c(S)c1[N+](=O)[O-] + O	-29.7	-27.4
N#Cc1ccc(C(O)C=CCCO)cc1 + Cl -> N#Cc1ccc(C(O)CC(Cl)CCO)cc1	-15.7	-5.3
N#Cc1ccc(C(O)C=CCCO)cc1 -> N#Cc1ccc(C(=O)C=CCCO)cc1 + [H][H]	13.3	4.9
N#Cc1ccc(C(O)C=CCCO)cc1 -> C=CC=CC(O)c1ccc(C#N)cc1 + O	6.3	-5.6
N#Cc1ccc(C(O)C=CCCO)cc1 + C -> C=CC(O)c1ccc(C#N)cc1 + CCCO	7.1	3.8
CN(C)c1cc2ccc(N)cc2o1 + ClCl -> CN(C)c1cc2cc(Cl)c(N)cc2o1 + Cl	-30.3	-29.7
CN(C)c1cc2ccc(N)cc2o1 + O[N+](=O)[O-] -> CN(C)c1cc2cc([N+](=O)[O-])c(N)cc2o1 + O	-32.9	-31.1
CN(C)c1cc2ccc(N)cc2o1 + ClCl -> CN(C)c1oc2cc(N)ccc2c1Cl + Cl	-24.6	-24.2
CN(C)c1cc2ccc(N)cc2o1 + ClCl -> CN(CCl)c1cc2ccc(N)cc2o1 + Cl	-32.6	-31.7